Conformers (calculated, gas phase, atoms numbered as in the SMILES, hydrogens last, machine-learned potential, ±0.4 kJ/mol):

CC(C)(C)C(=O)c1cc(NC(=O)c2cc[nH]c2)no1:

conformer: shape, relative energy (kJ/mol)
- 1: C1-C2-C5-O6 120°; C2-C5-C7-C8 180°; C8-C9-N10-C11 0°; C9-N10-C11-O12 0°; N10-C11-C13-C14 0°, 0.00
- 2: C1-C2-C5-O6 -120°; C2-C5-C7-C8 -179°; C8-C9-N10-C11 1°; C9-N10-C11-O12 0°; N10-C11-C13-C14 -174°, 4.58
- 3: C1-C2-C5-O6 -119°; C2-C5-C7-C8 0°; C8-C9-N10-C11 0°; C9-N10-C11-O12 0°; N10-C11-C13-C14 0°, 7.37
- 4: C1-C2-C5-O6 118°; C2-C5-C7-C8 3°; C8-C9-N10-C11 3°; C9-N10-C11-O12 1°; N10-C11-C13-C14 -172°, 11.58
- 5: C1-C2-C5-O6 120°; C2-C5-C7-C8 -1°; C8-C9-N10-C11 -8°; C9-N10-C11-O12 -1°; N10-C11-C13-C14 165°, 11.77

CC(C)(C)C(=O)c1ccccc1SCN:

- 1: C1-C2-C5-O6 -84°; C2-C5-C7-C8 -90°; C11-C12-S13-C14 -82°; C12-S13-C14-N15 -70°; S13-C14-N15-H31 -57°, 0.00
- 2: C1-C2-C5-O6 -33°; C2-C5-C7-C8 87°; C11-C12-S13-C14 99°; C12-S13-C14-N15 -62°; S13-C14-N15-H31 66°, 0.34
- 3: C1-C2-C5-O6 162°; C2-C5-C7-C8 -87°; C11-C12-S13-C14 -100°; C12-S13-C14-N15 -178°; S13-C14-N15-H31 -58°, 6.49

CC(C)(C)C(=O)n1ccnc1OC(F)(F)F:

- 1: C1-C2-C5-O6 -101°; C2-C5-N7-C8 156°; N10-C11-O12-C13 -7°; C11-O12-C13-F14 64°, 0.00
- 2: C1-C2-C5-O6 4°; C2-C5-N7-C8 173°; N10-C11-O12-C13 -9°; C11-O12-C13-F14 65°, 0.33
- 3: C1-C2-C5-O6 132°; C2-C5-N7-C8 -25°; N10-C11-O12-C13 6°; C11-O12-C13-F14 60°, 3.26
- 4: C1-C2-C5-O6 -116°; C2-C5-N7-C8 -1°; N10-C11-O12-C13 -1°; C11-O12-C13-F14 -180°, 4.08
- 5: C1-C2-C5-O6 -1°; C2-C5-N7-C8 1°; N10-C11-O12-C13 -84°; C11-O12-C13-F14 -46°, 6.03

CC(C)(C)[C@@H](C(=O)N[C@H]1CCNN1)C(F)(F)OC(F)(F)F:

- 1: C1-C2-C5-C6 67°; C2-C5-C6-O7 -90°; C5-C6-N8-C9 175°; C6-N8-C9-C10 68°; C2-C5-C14-F15 68°; hydrogen bond N8-H···O17 2.20 Å, 0.00
- 2: C1-C2-C5-C6 -73°; C2-C5-C6-O7 -98°; C5-C6-N8-C9 174°; C6-N8-C9-C10 71°; C2-C5-C14-F15 -60°, 1.50
- 3: C1-C2-C5-C6 157°; C2-C5-C6-O7 -100°; C5-C6-N8-C9 174°; C6-N8-C9-C10 70°; C2-C5-C14-F15 -179°, 2.59
- 4: C1-C2-C5-C6 -75°; C2-C5-C6-O7 53°; C5-C6-N8-C9 179°; C6-N8-C9-C10 65°; C2-C5-C14-F15 52°, 3.23
- 5: C1-C2-C5-C6 39°; C2-C5-C6-O7 -101°; C5-C6-N8-C9 175°; C6-N8-C9-C10 68°; C2-C5-C14-F15 177°, 7.02

CC(C)(C)[C@@H]([C@H](C#N)Cc1cnn[nH]1)n1cncn1:

- 1: C1-C2-C5-C6 -39°; C2-C5-C6-C7 -58°; C5-C6-C9-C10 56°; C6-C9-C10-C11 -116°; C2-C5-N15-C16 105°, 0.00
- 2: C1-C2-C5-C6 -161°; C2-C5-C6-C7 -52°; C5-C6-C9-C10 61°; C6-C9-C10-C11 94°; C2-C5-N15-C16 -65°; hydrogen bond N14-H···N19 2.11 Å, 7.33
- 3: C1-C2-C5-C6 84°; C2-C5-C6-C7 -56°; C5-C6-C9-C10 -172°; C6-C9-C10-C11 112°; C2-C5-N15-C16 105°, 9.56
- 4: C1-C2-C5-C6 -39°; C2-C5-C6-C7 -56°; C5-C6-C9-C10 -141°; C6-C9-C10-C11 -116°; C2-C5-N15-C16 97°, 13.41
- 5: C1-C2-C5-C6 84°; C2-C5-C6-C7 -56°; C5-C6-C9-C10 -162°; C6-C9-C10-C11 -99°; C2-C5-N15-C16 101°, 14.76

CC(C)(C)[C@@H](C(F)(F)C(=O)c1ccccc1)S(=O)(=O)c1nnon1:

- 1: C1-C2-C5-C6 75°; C2-C5-C6-F7 -37°; C5-C6-C9-O10 31°; C6-C9-C11-C12 158°; C2-C5-S17-O18 -169°, 0.00
- 2: C1-C2-C5-C6 -47°; C2-C5-C6-F7 -39°; C5-C6-C9-O10 44°; C6-C9-C11-C12 38°; C2-C5-S17-O18 -34°, 1.86
- 3: C1-C2-C5-C6 77°; C2-C5-C6-F7 80°; C5-C6-C9-O10 34°; C6-C9-C11-C12 155°; C2-C5-S17-O18 -165°, 6.32
- 4: C1-C2-C5-C6 79°; C2-C5-C6-F7 80°; C5-C6-C9-O10 10°; C6-C9-C11-C12 174°; C2-C5-S17-O18 78°, 10.27
- 5: C1-C2-C5-C6 66°; C2-C5-C6-F7 -34°; C5-C6-C9-O10 -11°; C6-C9-C11-C12 6°; C2-C5-S17-O18 -164°, 12.97